Molecules heated until they break, 1.5 ps at each temperature, computed:

| SMILES | first breaks at (K) | bonds broken | pieces |
| --- | --- | --- | --- |
| CC(=O)NNOc1ccc2c(c1)C1(BC=O)c3ccccc3C2(NO)c2cc(C3CCCCC3)ccc21 | 2500 | N–O | C27H25BNO3 and C2H5N2O |
| C1CCC(CNN[SiH2]C2CC23CC3[SiH2]NNCC2CCCCC2)CC1 | 3200 | 3 C–C | C10H20N2Si and C9H20N2Si |
| [N-]=[N+]=NC=CN1BN(C=CN=[N+]=[N-])BN(C=CN=[N+]=[N-])B1 | 2500 | C–H and N=N | C6H9B3N10 and N2 (nitrogen) |
| O=C(O)C12CC(NNC34CC(NNC56CC(C(=O)O)(C5)C6)(C3)C4)(C1)C2 | 2500 | 3 C–C and N–N | C11H16N3O2 and C6H8NO2 |
| FC(F)(F)C#CBC[SiH](CBC#CC(F)(F)F)CBC#CC(F)(F)F | none up to 4000 | none | C12H10B3F9Si |
| CONPCC12C3C4C5C3C1(CPNOC)C5(CPNOC)C42 | 2500 | C–H and N–O | C13H24N3O2P3 and CH2O |
| C=CNNNC(=O)Nc1csc(NC(=O)NNNC=C)c1NC(=O)NNNC=C | 3200 | C~S, C–H, 2 C–N, 3 N–H and 3 N–N | C6H9N7O2S, 2 C2H4N, C2H3N, N2 (nitrogen), CO (carbon monoxide) and 2 H |
| NC12C3C4C1(N)C1(N)C2C3(N)C41N | none up to 4000 | none | C8H13N5 |
| O=C(NBr)C1COC(C(=O)NBr)COC(C(=O)NBr)CO1 | 3200 | Br–N, 3 C–C and 2 C–O | C3H4BrNO, C2H2BrNO2, C2H3BrO, CHNO and CH2O |
| [N-]=[N+]=NPN=NC12C3C4C5(C(=O)NC6CC6)C3C1(Br)C5([N+](=O)[O-])C42P | 1800 | C–N, N=N and N–P | C12H11BrN2O3P, PHN and 2 N2 (nitrogen) |
| OSSC12CC(SS[Si]3(SSC45CC(SSO)(C4)C5)O[Si](SSC45CC(SSO)(C4)C5)(SSC45CC(SSO)(C4)C5)O[Si](SSC45CC(SSO)(C4)C5)(SSC45CC(SSO)(C4)C5)O3)(C1)C2 | 2500 | 3 C–C and C–S | C30H41O8S22Si3 and HS2O |
| NC(=O)C1C(C(N)=O)C(C(N)=O)C1C(N)=O | 4000 | 2 C–C, C–H and 2 N–H | C7H9N3O3, CHNO and 2 H |


SMILES	first breaks at (K)	bonds broken	pieces
COBSc1cc([SiH2]C(F)(F)F)c(N=NC23CC(C(C)(C)C)(C2)C3)s1	3200	C~S, 2 C–C, 2 C–N, C–S and C–Si	C8H12, C5H3F3SSi, CH4BOS, CH3 and N2
O=CNNC1COC(OOC(F)(F)Oc2ccccc2)COC(OOOOCCl)CO1	1000	C–C and 2 O–O	C14H17F2N2O8, CH2ClO and O2 (oxygen)
N/N=N/[SiH2]C12CC([SiH2]/N=N/N)(C1)C2	2500	2 C–C, N–N and N–Si	C5H12N3Si2, H2N and N2 (nitrogen)
ONC1CC(F)CC(C23CC4CC(CC(C4)C2)C3)C1	3200	N–O	C16H25FN and HO
[N-]=[N+]=Nc1ccc(B[Si]([SiH3])(Cl)Br)cc1	3200	N=N, Si–H and Si–Si	C6H6BBrClNSi, H2Si and N2 (nitrogen)
BNC(=O)Nc1cc2ccc3c(C(C)(C)C)ccc4ccc(c1C1CC1)c2c43	4000	2 C–C and 2 C–H	C23H21BN2O, CH3 and H
Nc1cc([SiH2]NNS)c(N)s1	4000	N–H and N–N	C4H9N3SSi and HNS
N#CNc1ccc(-c2c(NNPPC#N)ccc3cccc(C(F)(F)C(F)(F)[SiH3])c23)cc1	2500	N–N and P–P	C19H14F4N3Si, PH2N and CHNP
SC12CC(P3(C45CC(S)(C4)C5)=NP(C45CC(S)(C4)C5)(C45CC(S)(C4)C5)=NP(C45CC(S)(C4)C5)(C45CC(S)(C4)C5)=N3)(C1)C2	4000	13 C–C, 2 C–H, 5 C–P, C–S and S–H	C10H14N3P3S2, C5H7S, C5H6S, C5H6, C3H4 and 3 other small pieces
FC(F)(Br)c1ccc([SiH2]c2ccccc2[SiH2]c2ccc(C(F)(F)Br)cc2)cc1	none up to 4000	none	C20H16Br2F4Si2
N#C[PH]1=N[PH2]=N[PH](C#N)=N1	none up to 4000	none	C2H4N5P3
[N-]=[N+]=NOOC12C3C4C5C3C1(OON=[N+]=[N-])C5(OON=[N+]=[N-])C42	1000	2 C–C, 3 N=N and 3 O–O	C8H5O3, 3 N2 and 3 NO